Calculated positions (Å), relaxed molecules. Atoms in the order of the SMILES, hydrogens last

F1: at (-2.997, -2.095, 3.588)
C2: at (-2.071, -1.054, 3.609)
C3: at (-1.162, -1.155, 2.438)
C4: at (-1.046, -0.185, 1.520)
C5: at (-0.146, -0.248, 0.390)
C6: at (-0.035, 0.747, -0.510)
C7: at (0.842, 0.729, -1.650)
C8: at (1.069, 1.642, -2.639)
C9: at (2.049, 1.070, -3.504)
C10: at (2.345, -0.145, -2.980)
O11: at (1.622, -0.372, -1.852)
H12: at (-2.623, -0.115, 3.597)
H13: at (-1.526, -1.141, 4.549)
H14: at (-0.571, -2.060, 2.351)
H15: at (-1.653, 0.709, 1.617)
H16: at (0.459, -1.140, 0.275)
H17: at (-0.632, 1.644, -0.401)
H18: at (0.591, 2.602, -2.730)
H19: at (2.475, 1.499, -4.394)
H20: at (3.014, -0.932, -3.274)

Bonds of each atom but hydrogen, with their lengths:
F1: C2 1.393
C2: F1 1.393, C3 1.486, H12 1.089, H13 1.090
C3: C2 1.486, C4 1.341, H14 1.084
C4: C3 1.341, C5 1.446, H15 1.085
C5: C4 1.446, C6 1.346, H16 1.084
C6: C5 1.346, C7 1.438, H17 1.083
C7: C6 1.438, C8 1.365, O11 1.364
C8: C7 1.365, C9 1.427, H18 1.076
C9: C8 1.427, C10 1.356, H19 1.076
C10: C9 1.356, O11 1.359, H20 1.074
O11: C7 1.364, C10 1.359

Double bonds: C3=C4, C5=C6
Aromatic bonds: C7:C8, C7:O11, C8:C9, C9:C10, C10:O11

SMILES: FC/C=C/C=C/c1ccco1

C1: at (-0.152, -0.933, 1.351)
C2: at (-0.268, 0.111, 0.516)
C3: at (0.884, 0.756, -0.146)
C4: at (1.899, 0.159, -0.788)
C5: at (2.134, -1.306, -0.964)
C6: at (3.351, -1.770, -0.168)
O7: at (3.197, -1.570, 1.227)
C8: at (-1.594, 0.703, 0.217)
C9: at (-2.629, 0.720, 1.152)
C10: at (-3.851, 1.278, 0.804)
N11: at (-4.114, 1.816, -0.391)
C12: at (-3.118, 1.805, -1.279)
C13: at (-1.859, 1.275, -1.027)
H14: at (0.811, -1.352, 1.602)
H15: at (-1.030, -1.387, 1.790)
H16: at (0.857, 1.840, -0.156)
H17: at (2.646, 0.810, -1.232)
H18: at (1.260, -1.880, -0.659)
H19: at (2.328, -1.515, -2.019)
H20: at (3.499, -2.840, -0.301)
H21: at (4.248, -1.259, -0.532)
H22: at (3.080, -0.627, 1.372)
H23: at (-2.480, 0.327, 2.148)
H24: at (-4.660, 1.301, 1.522)
H25: at (-3.339, 2.243, -2.244)
H26: at (-1.101, 1.295, -1.797)

Bonds of each atom but hydrogen, with their lengths:
C1: C2 1.342, H14 1.080, H15 1.082
C2: C1 1.342, C3 1.477, C8 1.483
C3: C2 1.477, C4 1.341, H16 1.084
C4: C3 1.341, C5 1.494, H17 1.086
C5: C4 1.494, C6 1.526, H18 1.089, H19 1.093
C6: C5 1.526, O7 1.418, H20 1.088, H21 1.095
O7: C6 1.418, H22 0.961
C8: C2 1.483, C9 1.395, C13 1.395
C9: C8 1.395, C10 1.388, H23 1.081
C10: C9 1.388, N11 1.337, H24 1.082
N11: C10 1.337, C12 1.334
C12: N11 1.334, C13 1.389, H25 1.083
C13: C8 1.395, C12 1.389, H26 1.081

Double bonds: C1=C2, C3=C4
Aromatic bonds: C8:C9, C8:C13, C9:C10, C10:N11, N11:C12, C12:C13

SMILES: C=C(/C=C\CCO)c1ccncc1

O1: at (-0.044, 1.791, -0.200)
C2: at (0.119, 0.657, 0.206)
N3: at (-0.017, -0.452, -0.531)
C4: at (-0.486, -0.292, -1.894)
O5: at (-1.799, 0.182, -1.967)
N6: at (0.458, 0.522, 1.574)
N7: at (0.919, -0.590, 2.241)
O8: at (1.432, -0.366, 3.318)
O9: at (0.755, -1.685, 1.729)
H10: at (0.002, -1.346, -0.070)
H11: at (0.201, 0.376, -2.411)
H12: at (-0.469, -1.273, -2.359)
H13: at (-1.776, 1.102, -1.686)
H14: at (0.704, 1.375, 2.050)

Bonds of each atom but hydrogen, with their lengths:
O1: C2 1.215
C2: O1 1.215, N3 1.338, N6 1.416
N3: C2 1.338, C4 1.450, H10 1.006
C4: N3 1.450, O5 1.398, H11 1.089, H12 1.086
O5: C4 1.398, H13 0.962
N6: C2 1.416, N7 1.376, H14 1.007
N7: N6 1.376, O8 1.214, O9 1.220
O8: N7 1.214
O9: N7 1.220

Double bonds: O1=C2, N7=O8

SMILES: O=C(NCO)N[N+](=O)[O-]

C1: at (-2.686, 0.826, 0.276)
O2: at (-1.336, 0.640, -0.091)
C3: at (-0.732, -0.365, 0.677)
C4: at (0.707, -0.562, 0.275)
O5: at (1.352, -1.435, 0.886)
C6: at (1.273, 0.236, -0.763)
C7: at (2.578, -0.004, -1.065)
O8: at (3.333, -0.882, -0.496)
F9: at (3.196, 0.673, -2.003)
H10: at (-3.261, -0.091, 0.127)
H11: at (-3.086, 1.609, -0.359)
H12: at (-2.768, 1.129, 1.323)
H13: at (-0.747, -0.118, 1.745)
H14: at (-1.244, -1.327, 0.555)
H15: at (0.705, 0.987, -1.281)
H16: at (2.719, -1.315, 0.195)

Bonds of each atom but hydrogen, with their lengths:
C1: O2 1.411, H10 1.093, H11 1.085, H12 1.093
O2: C1 1.411, C3 1.402
C3: O2 1.402, C4 1.507, H13 1.096, H14 1.097
C4: C3 1.507, O5 1.246, C6 1.426
O5: C4 1.246
C6: C4 1.426, C7 1.361, H15 1.075
C7: C6 1.361, O8 1.290, F9 1.312
O8: C7 1.290, H16 1.021
F9: C7 1.312

Double bonds: C4=O5, C6=C7

SMILES: COCC(=O)/C=C(\O)F

C1: at (-4.195, -2.142, 1.514)
C2: at (-2.941, -1.413, 1.106)
O3: at (-2.733, -0.249, 1.406)
N4: at (-2.049, -2.131, 0.381)
C5: at (-0.811, -1.538, -0.041)
C6: at (0.004, -2.601, -0.732)
O7: at (-0.353, -3.736, -0.885)
O8: at (1.221, -2.245, -1.210)
N9: at (1.515, -0.874, -0.977)
C10: at (2.695, -0.653, -1.399)
O11: at (3.256, 0.556, -1.324)
C12: at (2.478, 1.570, -0.745)
C13: at (2.442, 1.692, 0.633)
C14: at (1.700, 2.726, 1.191)
C15: at (1.016, 3.618, 0.371)
C16: at (1.076, 3.481, -1.011)
C17: at (1.812, 2.447, -1.581)
H18: at (-4.252, -3.151, 1.112)
H19: at (-5.053, -1.567, 1.173)
H20: at (-4.234, -2.184, 2.601)
H21: at (-2.200, -3.099, 0.158)
H22: at (-0.250, -1.132, 0.802)
H23: at (-0.971, -0.698, -0.717)
H24: at (3.335, -1.403, -1.847)
H25: at (2.978, 0.985, 1.249)
H26: at (1.654, 2.831, 2.265)
H27: at (0.436, 4.417, 0.810)
H28: at (0.549, 4.176, -1.649)
H29: at (1.872, 2.318, -2.652)

Bonds of each atom but hydrogen, with their lengths:
C1: C2 1.507, H18 1.088, H19 1.088, H20 1.089
C2: C1 1.507, O3 1.220, N4 1.355
O3: C2 1.220
N4: C2 1.355, C5 1.436, H21 1.005
C5: N4 1.436, C6 1.507, H22 1.091, H23 1.090
C6: C5 1.507, O7 1.200, O8 1.355
O7: C6 1.200
O8: C6 1.355, N9 1.421
N9: O8 1.421, C10 1.273
C10: N9 1.273, O11 1.335, H24 1.083
O11: C10 1.335, C12 1.403
C12: O11 1.403, C13 1.384, C17 1.383
C13: C12 1.384, C14 1.390, H25 1.080
C14: C13 1.390, C15 1.391, H26 1.080
C15: C14 1.391, C16 1.390, H27 1.081
C16: C15 1.390, C17 1.391, H28 1.081
C17: C12 1.383, C16 1.391, H29 1.080

Double bonds: C2=O3, C6=O7, N9=C10
Aromatic bonds: C12:C13, C12:C17, C13:C14, C14:C15, C15:C16, C16:C17

SMILES: CC(=O)NCC(=O)O/N=C/Oc1ccccc1

N1: at (1.429, -1.729, 2.975)
C2: at (1.441, -1.949, 1.841)
C3: at (1.433, -2.208, 0.403)
C4: at (0.626, -1.205, -0.376)
C5: at (0.021, -0.140, 0.144)
C6: at (-0.757, 0.854, -0.667)
C7: at (-2.200, 0.861, -0.204)
O8: at (-2.767, 1.840, 0.213)
C9: at (-0.167, 2.248, -0.583)
F10: at (1.097, 2.233, -1.151)
H11: at (1.045, -3.214, 0.239)
H12: at (2.465, -2.211, 0.048)
H13: at (0.575, -1.388, -1.442)
H14: at (0.087, 0.052, 1.211)
H15: at (-0.761, 0.531, -1.713)
H16: at (-2.714, -0.114, -0.261)
H17: at (-0.777, 2.965, -1.128)
H18: at (-0.071, 2.574, 0.451)

Bonds of each atom but hydrogen, with their lengths:
N1: C2 1.155
C2: N1 1.155, C3 1.461
C3: C2 1.461, C4 1.505, H11 1.091, H12 1.091
C4: C3 1.505, C5 1.331, H13 1.083
C5: C4 1.331, C6 1.500, H14 1.086
C6: C5 1.500, C7 1.515, C9 1.516, H15 1.095
C7: C6 1.515, O8 1.206, H16 1.104
O8: C7 1.206
C9: C6 1.516, F10 1.386, H17 1.088, H18 1.088
F10: C9 1.386

Double bonds: C4=C5, C7=O8
Triple bond: N1#C2

SMILES: N#CC/C=C/[C@@H](C=O)CF